Calculated enthalpies of homolysis of c1cc2c(cn1)NCC2 (gas phase, 298.15 K, from a machine-learned potential, ±0.5 kcal/mol)

bond,radicals formed,enthalpy of homolysis (kcal/mol)
C-H,[c]1cc2c(cn1)NCC2 + [H],107.6
C-H,[c]1cncc2c1CCN2 + [H],112.9
C-H,[c]1nccc2c1NCC2 + [H],107.0
N-H,c1cc2c(cn1)[N]CC2 + [H],84.7
C-H,[CH]1Cc2ccncc2N1 + [H],90.7
C-H,[CH]1CNc2cnccc21 + [H],85.2